Relaxed molecules: calculated positions (Å); atoms in no particular order

atom,x (Å),y (Å),z (Å)
O1,1.881,-1.371,-1.095
H2,1.048,-1.330,0.868
N3,0.400,-0.759,1.396
O4,-2.287,-0.875,1.174
H5,2.184,0.703,-1.345
C6,-1.052,1.202,1.312
C7,0.204,0.544,0.740
H8,-0.652,-0.439,-0.973
H9,1.047,1.219,0.928
H10,0.776,-0.637,2.327
C11,1.494,-1.060,-2.438
H12,-1.349,-1.119,1.362
C13,0.091,0.334,-0.767
H14,2.312,-1.028,-3.145
H15,-0.952,1.279,2.398
H16,0.589,-1.549,-2.773
C17,-2.346,0.453,1.025
H18,-1.170,2.209,0.921
C19,1.401,-0.048,-1.390
H20,-0.259,1.260,-1.229
O21,-3.361,1.012,0.707

Bonds of each atom but hydrogen, with their lengths:
O1: C11 1.432, C19 1.438
N3: H2 1.012, C7 1.472, H10 1.011
O4: H12 0.987, C17 1.338
C6: C7 1.529, H15 1.093, C17 1.522, H18 1.087
C7: N3 1.472, C6 1.529, H9 1.096, C13 1.526
C11: O1 1.432, H14 1.082, H16 1.082, C19 1.460
C13: C7 1.526, H8 1.092, C19 1.500, H20 1.092
C17: O4 1.338, C6 1.522, O21 1.202
C19: O1 1.438, H5 1.086, C11 1.460, C13 1.500
O21: C17 1.202

Double bond: C17=O21

SMILES: N[C@H](CC(=O)O)C[C@@H]1CO1

Atoms in the order of the SMILES: N3, C7, C6, C17, O21, O4, C13, C19, C11, O1


atom,x (Å),y (Å),z (Å)
H1,-0.160,3.832,-4.102
H2,-2.400,-3.477,2.682
C3,0.495,-0.455,0.561
H4,0.212,1.027,2.105
C5,-0.333,-3.798,3.110
C6,-1.111,-2.059,1.678
C7,0.048,-0.699,-0.882
C8,-0.223,1.789,-1.263
C9,-1.389,-3.142,2.505
C10,0.978,-3.410,2.919
C11,0.144,2.989,-2.131
H12,-1.448,2.751,-3.579
H13,1.583,-0.317,0.550
H14,1.776,-3.948,3.410
H15,1.233,3.097,-2.135
H16,0.096,2.094,-4.114
F17,-0.593,-4.847,3.911
C18,0.210,2.020,0.182
C19,-0.369,2.910,-3.562
H20,-0.254,2.932,0.565
H21,-1.215,0.719,1.132
H22,-1.935,-1.543,1.202
H23,0.040,0.283,-2.796
H24,0.511,-1.610,-1.262
C25,0.383,0.486,-1.781
H26,-1.034,-0.868,-0.895
H27,2.254,-2.008,1.928
H28,-0.251,3.891,-1.657
H29,1.473,0.606,-1.832
H30,1.293,2.187,0.199
C31,-0.129,0.840,1.085
H32,-1.315,1.680,-1.276
C33,0.199,-1.632,1.456
C34,1.232,-2.323,2.088

Bonds of each atom but hydrogen, with their lengths:
C3: C7 1.530, H13 1.097, C31 1.530, C33 1.508
C5: C9 1.383, C10 1.380, F17 1.345
C6: C9 1.391, H22 1.083, C33 1.396
C7: C3 1.530, H24 1.090, C25 1.525, H26 1.095
C8: C11 1.526, C18 1.526, C25 1.528, H32 1.098
C9: H2 1.080, C5 1.383, C6 1.391
C10: C5 1.380, H14 1.080, C34 1.392
C11: C8 1.526, H15 1.094, C19 1.522, H28 1.093
F17: C5 1.345
C18: C8 1.526, H20 1.093, H30 1.096, C31 1.524
C19: H1 1.089, C11 1.522, H12 1.091, H16 1.089
C25: C7 1.525, C8 1.528, H23 1.090, H29 1.098
C31: C3 1.530, H4 1.092, C18 1.524, H21 1.094
C33: C3 1.508, C6 1.396, C34 1.394
C34: C10 1.392, H27 1.081, C33 1.394

Aromatic bonds: C5:C9, C5:C10, C6:C9, C6:C33, C10:C34, C33:C34

SMILES: CC[C@@H]1CC[C@@H](c2ccc(F)cc2)CC1

Atoms in the order of the SMILES: C19, C11, C8, C18, C31, C3, C33, C34, C10, C5, F17, C9, C6, C7, C25